Computed vibrations (isolated molecules, harmonic):

C=CCC/N=C\NC(C)=O, C7H12N2O:

Vibrational wavenumbers, cm⁻¹: 17, 44, 53, 81, 112, 140, 179, 255, 287, 378, 419, 427, 518, 587, 612, 616, 641, 693, 846, 856, 941, 962, 986, 990, 1007, 1037, 1054, 1058, 1084, 1152, 1190, 1246, 1252, 1279, 1319, 1353, 1374, 1388, 1407, 1458, 1476, 1486, 1496, 1510, 1545, 1689, 1716, 1784, 2985, 3042, 3055, 3086, 3094, 3133, 3138, 3155, 3163, 3196, 3232, 3633
Zero-point energy: 117.1 kcal/mol
Entropy at 298.15 K (vibrations below 60 cm^-1 counted as 60): 446.4 J/(mol K)
Rotational constants (GHz): 1.944, 0.818, 0.629

O=C1NC(=O)[C@H](CF)[C@H]1F, C5H5F2NO2:

Vibrational wavenumbers, cm⁻¹: 42, 101, 136, 165, 237, 281, 349, 412, 522, 568, 606, 630, 666, 700, 756, 859, 928, 953, 1044, 1108, 1127, 1149, 1198, 1240, 1267, 1311, 1347, 1372, 1383, 1404, 1427, 1513, 1820, 1865, 3067, 3080, 3089, 3141, 3618
Zero-point energy: 66.4 kcal/mol
Entropy at 298.15 K (vibrations below 60 cm^-1 counted as 60): 388.7 J/(mol K)
Rotational constants (GHz): 1.803, 1.200, 0.874

O=C1NC(=O)[C@@H](CF)[C@H]1F, C5H5F2NO2:

Vibrational wavenumbers, cm⁻¹: 54, 112, 138, 169, 258, 274, 357, 423, 502, 554, 631, 645, 672, 724, 812, 816, 922, 934, 1027, 1075, 1121, 1170, 1210, 1242, 1302, 1306, 1343, 1352, 1375, 1397, 1428, 1512, 1820, 1867, 3072, 3084, 3110, 3149, 3619
Zero-point energy: 66.6 kcal/mol
Entropy at 298.15 K (vibrations below 60 cm^-1 counted as 60): 385.6 J/(mol K)
Rotational constants (GHz): 1.737, 1.414, 1.009

CS[C@H](O)[C@@H](C)c1ccccc1, C10H14OS:

Vibrational wavenumbers, cm⁻¹: 37, 61, 70, 105, 151, 177, 218, 226, 236, 245, 315, 352, 413, 431, 468, 502, 560, 602, 629, 706, 718, 744, 771, 809, 862, 922, 934, 980, 989, 993, 1007, 1014, 1024, 1052, 1066, 1088, 1117, 1136, 1174, 1205, 1231, 1239, 1262, 1324, 1329, 1350, 1356, 1393, 1416, 1428, 1476, 1488, 1495, 1500, 1512, 1534, 1630, 1652, 3039, 3044, 3049, 3066, 3116, 3134, 3139, 3154, 3171, 3182, 3191, 3200, 3208, 3776
Zero-point energy: 137.5 kcal/mol
Entropy at 298.15 K (vibrations below 60 cm^-1 counted as 60): 466.9 J/(mol K)
Rotational constants (GHz): 1.368, 0.521, 0.517

C=C[C@H](S/C=C/c1ccncc1)C1CC1, C13H15NS:

Vibrational wavenumbers, cm⁻¹: 16, 28, 43, 68, 79, 99, 135, 152, 189, 237, 247, 271, 298, 379, 384, 418, 432, 448, 526, 589, 645, 677, 743, 762, 797, 799, 841, 845, 854, 873, 878, 886, 932, 940, 968, 970, 982, 995, 1002, 1007, 1018, 1054, 1077, 1090, 1108, 1135, 1147, 1171, 1201, 1217, 1223, 1240, 1243, 1265, 1282, 1286, 1319, 1326, 1365, 1420, 1444, 1462, 1476, 1518, 1530, 1593, 1642, 1650, 1684, 3053, 3141, 3145, 3149, 3157, 3158, 3162, 3164, 3170, 3172, 3191, 3199, 3232, 3236, 3245
Zero-point energy: 154.7 kcal/mol
Entropy at 298.15 K (vibrations below 60 cm^-1 counted as 60): 521.0 J/(mol K)
Rotational constants (GHz): 1.419, 0.204, 0.185

C=Cc1ccnc(-c2ccc(N)cc2)n1, C12H11N3:

Vibrational wavenumbers, cm⁻¹: 32, 67, 90, 101, 167, 198, 209, 302, 302, 315, 362, 417, 436, 447, 473, 499, 566, 582, 594, 611, 650, 717, 726, 764, 812, 833, 834, 852, 868, 884, 966, 978, 992, 1003, 1003, 1013, 1031, 1056, 1086, 1112, 1139, 1143, 1193, 1220, 1243, 1310, 1313, 1328, 1347, 1355, 1428, 1444, 1459, 1488, 1563, 1592, 1612, 1635, 1654, 1672, 1685, 3159, 3170, 3173, 3173, 3174, 3210, 3215, 3217, 3259, 3574, 3680
Zero-point energy: 129.8 kcal/mol
Entropy at 298.15 K (vibrations below 60 cm^-1 counted as 60): 464.8 J/(mol K)
Rotational constants (GHz): 1.426, 0.327, 0.266